# Reaction enthalpies from bond strengths (calculated, isolated molecules, 298.15 K, bond dissociation enthalpies in kcal/mol, from a machine-learned potential, ±0.6 kcal/mol)

Brc1cocc1-c1ccccc1 + O (water) → Oc1cocc1Br + c1ccccc1 (benzene): ΔH 16.5 kcal/mol
  broken: C-C in Brc1cocc1-c1ccccc1 126.1, O-H in O (water) 118.6
  formed: C-O in Oc1cocc1Br 115.6, C-H in c1ccccc1 (benzene) 112.6